Tautomers, computed (gas phase, 298.15 K, from a machine-learned potential, ±1.9 kJ/mol):

| tautomer A | tautomer B | ΔH (A to B) (kJ/mol) | ΔG (A to B) (kJ/mol) | B at equilibrium (%) |
| --- | --- | --- | --- | --- |
| O=C(O)C=C(O)OCCl | O=C(O)CC(=O)OCCl | -41.1 | -45.5 | >99 |
| O=C(C=C(O)O)OCCl | O=C(O)CC(=O)OCCl | -35.1 | -39.8 | >99 |
| C#CCC(O)=CCc1ccccc1 | C#CCC(=O)CCc1ccccc1 | -41.5 | -42.0 | >99 |
| C#CC=C(O)CCc1ccccc1 | C#CCC(=O)CCc1ccccc1 | -11.3 | -12.8 | >99 |
| C#CC(=N)C(O)OCCN | C#CC(N)C(=O)OCCN | -73.4 | -74.8 | >99 |
| C#CC(N)=C(O)OCCN | C#CC(N)C(=O)OCCN | -74.0 | -76.0 | >99 |
| CC1C=C(O)N(C(C)C)C1 | CC1CC(=O)N(C(C)C)C1 | -120.1 | -121.0 | >99 |
| C=C(O)Oc1ccc(Cc2ccccc2)cn1 | CC(=O)Oc1ccc(Cc2ccccc2)cn1 | -86.2 | -90.9 | >99 |
| C=C(O)C=CC(O)[SiH3] | CC(=O)C=CC(O)[SiH3] | -42.2 | -45.0 | >99 |